**Reaction energies, calculated (isolated molecules, 298.15 K, ±0.02 to 0.05 eV)**

| reaction | type | heat of reaction (eV) |
| --- | --- | --- |
| O=C(O)N(Cc1ccccc1)[N+](=O)[O-] + chlorine (ClCl) ⇌ O=C(O)N(Cc1cccc(Cl)c1)[N+](=O)[O-] + hydrogen chloride (Cl) | chlorination of the aromatic ring | -1.256 |
| O=C(O)N(Cc1ccccc1)[N+](=O)[O-] + chlorine (ClCl) ⇌ O=C(O)N(Cc1ccccc1Cl)[N+](=O)[O-] + hydrogen chloride (Cl) | chlorination of the aromatic ring | -1.224 |
| O=C(O)N(Cc1ccccc1)[N+](=O)[O-] + nitric acid (O[N+](=O)[O-]) ⇌ O=C(O)N(Cc1cccc([N+](=O)[O-])c1)[N+](=O)[O-] + water (O) | nitration of the aromatic ring with nitric acid | -1.277 |
| O=C(O)N(Cc1ccccc1)[N+](=O)[O-] + methanol (CO) ⇌ COC(=O)N(Cc1ccccc1)[N+](=O)[O-] + water (O) | esterification with methanol | -0.022 |
| O=C(O)N(Cc1ccccc1)[N+](=O)[O-] + methylamine (CN) ⇌ CNC(=O)N(Cc1ccccc1)[N+](=O)[O-] + water (O) | condensation of the acid with methylamine | -0.416 |
| O=C(O)N(Cc1ccccc1)[N+](=O)[O-] + methane (C) ⇌ CN(C(=O)O)[N+](=O)[O-] + toluene (Cc1ccccc1) | exchange of groups with methane | 0.170 |
| O=C(O)N(Cc1ccccc1)[N+](=O)[O-] + chlorine (ClCl) ⇌ O=C(O)N(C(Cl)c1ccccc1)[N+](=O)[O-] + hydrogen chloride (Cl) | chlorination of a saturated carbon | -1.012 |
| O=C(O)N(Cc1ccccc1)[N+](=O)[O-] + water (O) ⇌ O=C(O)O + O=[N+]([O-])NCc1ccccc1 | hydrolysis of the C(=O)-N bond | -0.129 |
| COc1n[nH]c2c1CCCC(CN)C2 + chlorine (ClCl) ⇌ NCC1CCCc2c(OCCl)n[nH]c2C1 + hydrogen chloride (Cl) | chlorination of a saturated carbon | -1.269 |
| COc1n[nH]c2c1CCCC(CN)C2 + chlorine (ClCl) ⇌ COc1n[nH]c2c1CC(Cl)CC(CN)C2 + hydrogen chloride (Cl) | chlorination of a saturated carbon | -1.356 |
| COc1n[nH]c2c1CCCC(CN)C2 + methane (C) ⇌ methylamine (CN) + COc1n[nH]c2c1CCCC(C)C2 | exchange of groups with methane | 0.214 |
| C1CC2CCC2C1 + hydrogen ([H][H]) ⇌ CC1CCCC1C | opening of the four-membered ring with hydrogen | -1.474 |
| C1CC2CCC2C1 + hydrogen ([H][H]) ⇌ ethylcyclopentane (CCC1CCCC1) | opening of the four-membered ring with hydrogen | -1.368 |
| C1CC2CCC2C1 + chlorine (ClCl) ⇌ ClC1CC2CCCC12 + hydrogen chloride (Cl) | chlorination of a saturated carbon | -1.404 |
| C1CC2CCC2C1 + chlorine (ClCl) ⇌ ClC1CC2CCC2C1 + hydrogen chloride (Cl) | chlorination of a saturated carbon | -1.356 |
| COC(=O)c1ccc(C(CCO)c2nnco2)cc1 + nitric acid (O[N+](=O)[O-]) ⇌ COC(=O)c1ccc(C(CCO)c2nnco2)c([N+](=O)[O-])c1 + water (O) | nitration of the aromatic ring with nitric acid | -1.138 |
| COC(=O)c1ccc(C(CCO)c2nnco2)cc1 + water (O) ⇌ methanol (CO) + O=C(O)c1ccc(C(CCO)c2nnco2)cc1 | hydrolysis of the C(=O)-O bond | 0.224 |
| COC(=O)c1ccc(C(CCO)c2nnco2)cc1 + chlorine (ClCl) ⇌ COC(=O)c1ccc(C(CCO)c2nnco2)cc1Cl + hydrogen chloride (Cl) | chlorination of the aromatic ring | -1.042 |
| COC(=O)c1ccc(C(CCO)c2nnco2)cc1 + nitric acid (O[N+](=O)[O-]) ⇌ COC(=O)c1ccc(C(CCO)c2nnc([N+](=O)[O-])o2)cc1 + water (O) | nitration of the aromatic ring with nitric acid | -0.709 |
| COC(=O)c1ccc(C(CCO)c2nnco2)cc1 + methane (C) ⇌ ethanol (CCO) + COC(=O)c1ccc(C(C)c2nnco2)cc1 | exchange of groups with methane | 0.173 |
| COC(=O)c1ccc(C(CCO)c2nnco2)cc1 ⇌ C=CC(c1ccc(C(=O)OC)cc1)c1nnco1 + water (O) | loss of water | 0.501 |
| COC(=O)c1ccc(C(CCO)c2nnco2)cc1 + methane (C) ⇌ COC(=O)c1ccc(C)cc1 + OCCCc1nnco1 | exchange of groups with methane | 0.151 |
| COC(=O)c1ccc(C(CCO)c2nnco2)cc1 + chlorine (ClCl) ⇌ COC(=O)c1ccc(C(Cl)(CCO)c2nnco2)cc1 + hydrogen chloride (Cl) | chlorination of a saturated carbon | -1.082 |
| O=C1CC(Cl)CCN1Cc1ccccc1 + chlorine (ClCl) ⇌ O=C1CC(Cl)CCN1Cc1ccc(Cl)cc1 + hydrogen chloride (Cl) | chlorination of the aromatic ring | -1.278 |
| O=C1CC(Cl)CCN1Cc1ccccc1 + chlorine (ClCl) ⇌ O=C1CC(Cl)CCN1C(Cl)c1ccccc1 + hydrogen chloride (Cl) | chlorination of a saturated carbon | -1.287 |
| O=C1CC(Cl)CCN1Cc1ccccc1 + nitric acid (O[N+](=O)[O-]) ⇌ O=C1CC(Cl)CCN1Cc1ccc([N+](=O)[O-])cc1 + water (O) | nitration of the aromatic ring with nitric acid | -1.332 |
| O=C1CC(Cl)CCN1Cc1ccccc1 + methane (C) ⇌ CN1CCC(Cl)CC1=O + toluene (Cc1ccccc1) | exchange of groups with methane | 0.213 |
| O=C1CC(Cl)CCN1Cc1ccccc1 + water (O) ⇌ O=C1CC(O)CCN1Cc1ccccc1 + hydrogen chloride (Cl) | exchange of chlorine for hydroxyl | 0.210 |
| O=C1CC(Cl)CCN1Cc1ccccc1 + chlorine (ClCl) ⇌ O=C1CC(Cl)CCN1Cc1ccccc1Cl + hydrogen chloride (Cl) | chlorination of the aromatic ring | -1.288 |
| O=C1CC(Cl)CCN1Cc1ccccc1 ⇌ O=C1CC=CCN1Cc1ccccc1 + hydrogen chloride (Cl) | loss of hydrogen chloride | 0.629 |
| O=C1CC(Cl)CCN1Cc1ccccc1 ⇌ O=C1C=CCCN1Cc1ccccc1 + hydrogen chloride (Cl) | loss of hydrogen chloride | 0.594 |
| O=C=C(F)Cc1cccs1 + methane (C) ⇌ CC(F)=C=O + 2-methylthiophene (Cc1cccs1) | exchange of groups with methane | 0.034 |
| O=C=C(F)Cc1cccs1 + chlorine (ClCl) ⇌ O=C=C(F)C(Cl)c1cccs1 + hydrogen chloride (Cl) | chlorination of a saturated carbon | -1.154 |
| O=C=C(F)Cc1cccs1 + chlorine (ClCl) ⇌ O=C=C(F)Cc1sccc1Cl + hydrogen chloride (Cl) | chlorination of the aromatic ring | -1.254 |
| O=C=C(F)Cc1cccs1 + methane (C) ⇌ 2-ethylthiophene (CCc1cccs1) + O=C=CF | exchange of groups with methane | 0.230 |
| O=C=C(F)Cc1cccs1 + nitric acid (O[N+](=O)[O-]) ⇌ O=C=C(F)Cc1cc([N+](=O)[O-])cs1 + water (O) | nitration of the aromatic ring with nitric acid | -1.265 |
| O=C=C(F)Cc1cccs1 + chlorine (ClCl) ⇌ O=C=C(F)Cc1ccc(Cl)s1 + hydrogen chloride (Cl) | chlorination of the aromatic ring | -1.113 |
| O=C=C(F)Cc1cccs1 + nitric acid (O[N+](=O)[O-]) ⇌ O=C=C(F)Cc1sccc1[N+](=O)[O-] + water (O) | nitration of the aromatic ring with nitric acid | -1.265 |
| CS(=O)(=O)c1cnccc1C=O + hydroxylamine (NO) ⇌ CS(=O)(=O)c1cnccc1C=NO + water (O) | oxime formation | -0.682 |
| CS(=O)(=O)c1cnccc1C=O + methanol (CO) ⇌ COC(O)c1ccncc1S(C)(=O)=O | addition of methanol to the carbonyl group | -0.672 |
| CS(=O)(=O)c1cnccc1C=O + hydrogen ([H][H]) ⇌ CS(=O)(=O)c1cnccc1CO | hydrogenation of the C=O bond | -0.910 |
| CS(=O)(=O)c1cnccc1C=O + methane (C) ⇌ formaldehyde (C=O) + Cc1ccncc1S(C)(=O)=O | exchange of groups with methane | 0.285 |
| CS(=O)(=O)c1cnccc1C=O + nitric acid (O[N+](=O)[O-]) ⇌ CS(=O)(=O)c1c(C=O)ccnc1[N+](=O)[O-] + water (O) | nitration of the aromatic ring with nitric acid | -0.909 |
| CS(=O)(=O)c1cnccc1C=O + water (O) ⇌ CS(=O)(=O)c1cnccc1C(O)O | hydration of the carbonyl group | -0.449 |
| CS(=O)(=O)c1cnccc1C=O + hydrogen peroxide (OO) ⇌ CS(=O)(=O)c1cnccc1C(=O)O + water (O) | oxidation of the C(=O)-H group with hydrogen peroxide | -3.769 |
| CS(=O)(=O)c1cnccc1C=O + hydrogen cyanide (C#N) ⇌ CS(=O)(=O)c1cnccc1C(O)C#N | addition of hydrogen cyanide to the carbonyl group | -0.651 |
| CC(=O)OCNC(=O)CN(C)C + chlorine (ClCl) ⇌ CC(=O)OCNC(=O)C(Cl)N(C)C + hydrogen chloride (Cl) | chlorination of a saturated carbon | -1.216 |
| CC(=O)OCNC(=O)CN(C)C + water (O) ⇌ acetic acid (CC(=O)O) + CN(C)CC(=O)NCO | hydrolysis of the C(=O)-O bond | 0.110 |
| CC(=O)OCNC(=O)CN(C)C + water (O) ⇌ CC(=O)OCN + CN(C)CC(=O)O | hydrolysis of the C(=O)-N bond | 0.315 |
| CC(=O)OCNC(=O)CN(C)C + chlorine (ClCl) ⇌ CC(=O)OCNC(=O)CN(C)CCl + hydrogen chloride (Cl) | chlorination of a saturated carbon | -1.199 |
| CC(=O)OCNC(=O)CN(C)C + methane (C) ⇌ ethane (CC) + CN(C)CC(=O)NCOC=O | exchange of groups with methane | 0.541 |
| CC(S)C[N+](=O)[O-] + chlorine (ClCl) ⇌ CC(S)C(Cl)[N+](=O)[O-] + hydrogen chloride (Cl) | chlorination of a saturated carbon | -1.068 |
| CC(S)C[N+](=O)[O-] + chlorine (ClCl) ⇌ CC(S)(Cl)C[N+](=O)[O-] + hydrogen chloride (Cl) | chlorination of a saturated carbon | -1.124 |
| CC(S)C[N+](=O)[O-] + methane (C) ⇌ CCS + CC[N+](=O)[O-] | exchange of groups with methane | 0.169 |
| CC(S)C[N+](=O)[O-] + 3 hydrogen ([H][H]) ⇌ CC(S)CN + 2 water (O) | reduction of the nitro group with hydrogen | -4.523 |
| CC(=O)Oc1cocc1Br + nitric acid (O[N+](=O)[O-]) ⇌ CC(=O)Oc1coc([N+](=O)[O-])c1Br + water (O) | nitration of the aromatic ring with nitric acid | -0.965 |
| CC(=O)Oc1cocc1Br + water (O) ⇌ acetic acid (CC(=O)O) + Oc1cocc1Br | hydrolysis of the C(=O)-O bond | -0.041 |
| CC(=O)Oc1cocc1Br + chlorine (ClCl) ⇌ O=C(CCl)Oc1cocc1Br + hydrogen chloride (Cl) | chlorination of a saturated carbon | -0.942 |
| CC(=O)Oc1cocc1Br + methane (C) ⇌ ethane (CC) + O=COc1cocc1Br | exchange of groups with methane | 0.456 |
| CC(=O)Oc1cocc1Br + hydrogen chloride (Cl) ⇌ CC(=O)Oc1cocc1Cl + hydrogen bromide (Br) | exchange of bromine for chlorine | 0.076 |
| CC(=O)Oc1cocc1Br + nitric acid (O[N+](=O)[O-]) ⇌ CC(=O)Oc1c(Br)coc1[N+](=O)[O-] + water (O) | nitration of the aromatic ring with nitric acid | -0.972 |
| CC(=O)Oc1cocc1Br + chlorine (ClCl) ⇌ CC(=O)Oc1c(Br)coc1Cl + hydrogen chloride (Cl) | chlorination of the aromatic ring | -1.064 |
| CC(=O)Oc1cocc1Br + chlorine (ClCl) ⇌ CC(=O)Oc1coc(Cl)c1Br + hydrogen chloride (Cl) | chlorination of the aromatic ring | -1.130 |
| NCc1cc(C(F)(F)F)on1 + chlorine (ClCl) ⇌ NC(Cl)c1cc(C(F)(F)F)on1 + hydrogen chloride (Cl) | chlorination of a saturated carbon | -1.368 |
| NCc1cc(C(F)(F)F)on1 + methane (C) ⇌ Cc1cc(CN)no1 + fluoroform (FC(F)F) | exchange of groups with methane | -0.104 |
| NCc1cc(C(F)(F)F)on1 + chlorine (ClCl) ⇌ NCc1noc(C(F)(F)F)c1Cl + hydrogen chloride (Cl) | chlorination of the aromatic ring | -0.988 |
| NCc1cc(C(F)(F)F)on1 + nitric acid (O[N+](=O)[O-]) ⇌ NCc1noc(C(F)(F)F)c1[N+](=O)[O-] + water (O) | nitration of the aromatic ring with nitric acid | -0.850 |